Tautomers, computed (isolated molecules, 298.15 K, from a machine-learned potential, ±2 kJ/mol):

tautomer A,tautomer B,ΔH (A to B) (kJ/mol),ΔG (A to B) (kJ/mol)
N#CC1CC(C=O)CCC1=O,N#CC1CC(C=O)CC=C1O,36,36
N#CC1CC(C=O)CCC1=O,N#CC1CC(=CO)CC=C1O,69,68
N#CC1CC(C=O)CCC1=O,N#CC1=C(O)CCC(C=O)C1,4,6
N#CC1CC(C=O)CCC1=O,N#CC1=C(O)CCC(=CO)C1,36,37